## Bond dissociation enthalpy by substituent (computed, isolated molecules, 298.15 K, ±0.02 eV)

substituent	molecule	product	bond dissociation enthalpy (eV)
ethynyl	C#CC=C=CCC(=O)O	C#C[C]=C=CCC(=O)O + [H]	3.586
methyl	CC=C=CCC(=O)O	C[C]=C=CCC(=O)O + [H]	3.763
cyclopropyl	O=C(O)CC=C=CC1CC1	O=C(O)CC=C=[C]C1CC1 + [H]	3.765
aminomethyl	NCC=C=CCC(=O)O	NC[C]=C=CCC(=O)O + [H]	3.847
H	C=C=CCC(=O)O	[CH]=C=CCC(=O)O + [H]	3.892
hydroxymethyl	O=C(O)CC=C=CCO	O=C(O)CC=C=[C]CO + [H]	3.970
phenoxy	O=C(O)CC=C=COc1ccccc1	O=C(O)CC=C=[C]Oc1ccccc1 + [H]	4.133
fluoro	O=C(O)CC=C=CF	O=C(O)CC=C=[C]F + [H]	4.473